Calculated reaction thermochemistry (gas phase, 298.15 K, machine-learned potential, ±0.8 kcal/mol):

reaction: ΔH (kcal/mol); Gibbs energy of reaction (kcal/mol); log10 K
CS(=O)(=O)CC=CC(=O)CC1CC1 + methanol, CO = COC(O)(C=CCS(C)(=O)=O)CC1CC1: -8.9; 4.3; -3.1
CS(=O)(=O)CC=CC(=O)CC1CC1 + methylamine, CN = CN=C(C=CCS(C)(=O)=O)CC1CC1 + water, O: -0.8; 0.5; -0.4
COCOC(=O)C(N)C#N + water, O = COCO + N#CC(N)C(=O)O: 2.5; 0.9; -0.7
COCOC(=O)C(N)C#N + methane, C = CC(N)C#N + COCOC=O: 4.9; 2.7; -1.9
C=C(C)CC(=O)C=C(O)c1cccs1 + chlorine, ClCl = C=C(C)C(Cl)C(=O)C=C(O)c1cccs1 + hydrogen chloride, Cl: -26.8; -25.9; 19.0
C=C(C)CC(=O)C=C(O)c1cccs1 + hydrogen chloride, Cl = C=C(C)CC(=O)C(Cl)C(O)c1cccs1: 6.3; 17.3; -12.7
CCc1cc2ccc(Cl)cc2o1 + nitric acid, O[N+](=O)[O-] = CCc1cc2c([N+](=O)[O-])cc(Cl)cc2o1 + water, O: -29.6; -28.1; 20.6
CCc1cc2ccc(Cl)cc2o1 + nitric acid, O[N+](=O)[O-] = CCc1oc2cc(Cl)ccc2c1[N+](=O)[O-] + water, O: -28.1; -26.5; 19.4
SCC=Cc1cccc(S)c1 + 1,3-butadiene, C=CC=C = SCC1CC=CCC1c1cccc(S)c1: -37.7; -22.2; 16.3
SCC=Cc1cccc(S)c1 + hydrogen, [H][H] = SCCCc1cccc(S)c1: -26.4; -17.2; 12.6